# Enthalpies of homolysis of CC(=O)OC1CC(=O)N(S(C)(=O)=O)C1, calculated (gas phase, 298.15 K, machine-learned potential, ±0.6 kcal/mol)

bond	radicals formed	enthalpy of homolysis (kcal/mol)
C-H	[CH2]S(=O)(=O)N1CC(OC(C)=O)CC1=O + [H]	104.8
C-O	C[C]=O + CS(=O)(=O)N1CC([O])CC1=O	101.2
C-H	CC(=O)O[C]1CC(=O)N(S(C)(=O)=O)C1 + [H]	99.8
C-H	[CH2]C(=O)OC1CC(=O)N(S(C)(=O)=O)C1 + [H]	98.6
C-H	CC(=O)OC1[CH]C(=O)N(S(C)(=O)=O)C1 + [H]	97.4
C-H	CC(=O)OC1[CH]N(S(C)(=O)=O)C(=O)C1 + [H]	95.6
C-C	[CH3] + CS(=O)(=O)N1CC(O[C]=O)CC1=O	95.5
C-O	CC([O])=O + CS(=O)(=O)N1C[CH]CC1=O	88.3
C-S	CC(=O)OC1CC(=O)N([S](=O)=O)C1 + [CH3]	78.5
N-S	CC(=O)OC1C[N]C(=O)C1 + C[S](=O)=O	77.2